**Isomers, computed (isolated molecules, 298.15 K)**

**C14H18S (±0.2 kcal/mol)**

| isomer | ΔH relative to the lowest isomer listed (kcal/mol) |
| --- | --- |
| C=C[C@@H](C[C@H](C=C)c1cccs1)C(=C)C | 0.0 |
| C=C[C@H](C[C@H](C=C)C(=C)C)c1cccs1 | 0.3 |

**C9H18N2O3 (±0.2 kcal/mol)**

| isomer | ΔH relative to the lowest isomer listed (kcal/mol) |
| --- | --- |
| CO[C@@](C=O)(CO)[C@@H]1CC[C@H](N)CN1 | 0.0 |
| CO[C@@](C=O)(CO)[C@H]1CC[C@H](N)CN1 | 0.8 |
| CO[C@@](C=O)(CO)[C@H]1CC[C@@H](N)CN1 | 1.6 |

**C6H9NO2 (±0.4 kcal/mol)**

| isomer | ΔH relative to the lowest isomer listed (kcal/mol) |
| --- | --- |
| CC(=O)C/N=C/C=C\O | 0.0 |
| CC(=O)C/C=C/C=N/O | 29.3 |

**C15H20 (±0.2 kcal/mol)**

| isomer | ΔH relative to the lowest isomer listed (kcal/mol) |
| --- | --- |
| C=CC/C=C/c1cccc(C(C)(C)C)c1 | 0.0 |
| C=CC/C=C\c1cccc(C(C)(C)C)c1 | 0.5 |

**C15H26N2O2 (±0.8 kcal/mol)**

| isomer | ΔH relative to the lowest isomer listed (kcal/mol) |
| --- | --- |
| CC(=O)N[C@@H]1CCCCCC[C@@H]1C(=O)NC1CCC1 | 0.0 |
| O=C(OCN1CCCCC1)[C@@H]1CCC[C@@H]2CNC[C@@H]21 | 1.9 |
| O=C(N[C@@H]1CCCC[C@@H]2CCC[C@H]2O1)[C@H]1CCNC1 | 6.0 |
| CC(=O)[C@@H]1CC[C@@H](C[C@H]2NC[C@H]3CCC[C@H]3N2)OC1 | 17.9 |
| CN[C@@H]1CCC[C@](NC(C)=O)([C@](C)(C=O)C2CC2)C1 | 23.1 |
| C=CN(C(=O)[C@@H](C)O[C@@H]1CC[C@@H](N(C)C)C1)C1CC1 | 54.9 |

**C13H16BrFN4O3S (±0.3 kcal/mol)**

| isomer | ΔH relative to the lowest isomer listed (kcal/mol) |
| --- | --- |
| NN(C=O)[C@@](Br)(CC(=O)[C@@]12OCC[C@@H]1C[C@@H](F)S2)c1cnc[nH]1 | 0.0 |
| NN(C=O)[C@@](Br)(CC(=O)[C@@]12OCC[C@@H]1C[C@H](F)S2)c1cnc[nH]1 | 1.1 |
| NN(C=O)[C@@](Br)(CC(=O)[C@]12OCC[C@@H]1C[C@@H](F)S2)c1cnc[nH]1 | 15.4 |
| NN(C=O)[C@@](Br)(CC(=O)[C@]12OCC[C@@H]1C[C@H](F)S2)c1cnc[nH]1 | 16.1 |

**C21H38O2S (±0.3 kcal/mol)**

| isomer | ΔH relative to the lowest isomer listed (kcal/mol) |
| --- | --- |
| CO[C@@H]1CCCC[C@H]1[C@@H](C)[C@@]1(SCC(C)=O)CCC[C@@H](C(C)C)C1 | 0.0 |
| CO[C@@H]1CCCC[C@@H]1[C@H](C)[C@]1(SCC(C)=O)CCC[C@@H](C(C)C)C1 | 5.0 |
| CO[C@@H]1CCCC[C@H]1[C@@H](C)[C@@]1(SCC(C)=O)CCC[C@H](C(C)C)C1 | 6.4 |

**C14H28N2O2 (±0.8 kcal/mol)**

| isomer | ΔH relative to the lowest isomer listed (kcal/mol) |
| --- | --- |
| CN(C)CC(C)(C)[C@@H]1OCC[C@]2(NO)CCC[C@H]12 | 0.0 |
| CCC(C)(C)[C@@H]1[C@@H](NC)CCCCC[C@@H]1[N+](=O)[O-] | 23.2 |